Distorted molecules, calculated positions (Å), displacements from the relaxed shape (Å), forces (eV/Å, ±0.009) and work on the way back, half of force times distance (eV). Atoms in the order of the SMILES, hydrogens last

# CC(=O)/C=C/C=C\C=C/B(O)O

C1: at (-2.295, 2.205, -2.520); moved by (0.000, 0.000, 0.000); force (-0.012, 0.031, -0.017); work (0.000)
C2: at (-1.162, 1.704, -3.382); moved by (0.000, 0.000, 0.000); force (0.030, -0.032, -0.004); work (0.000)
O3: at (-1.100, 1.986, -4.565); moved by (0.000, 0.000, 0.000); force (-0.006, 0.006, -0.001); work (0.000)
C4: at (-0.115, 0.860, -2.776); moved by (0.000, 0.000, 0.000); force (-0.024, 0.025, 0.006); work (0.000)
C5: at (-0.088, 0.492, -1.480); moved by (0.000, 0.000, 0.000); force (0.026, -0.011, -0.031); work (0.000)
C6: at (0.959, -0.337, -0.928); moved by (0.000, 0.000, 0.000); force (0.123, -0.095, 0.039); work (0.000)
C7: at (1.056, -0.759, 0.354); moved by (0.000, 0.000, 0.000); force (-0.040, 0.325, -1.033); work (0.000)
C8: at (0.112, -0.444, 1.406); moved by (0.000, 0.000, 0.000); force (0.751, 0.836, -4.481); work (0.000)
C9: at (0.350, -0.940, 2.556); moved by (0.161, -0.068, -0.130); force (-5.746, 1.787, 6.714); work (0.960)
B10: at (1.268, -1.788, 3.341); moved by (0.000, 0.000, 0.000); force (2.079, -1.434, 0.140); work (0.000)
O11: at (1.169, -2.174, 4.651); moved by (0.000, 0.000, 0.000); force (-0.270, 0.285, -0.269); work (0.000)
O12: at (2.349, -2.242, 2.646); moved by (0.000, 0.000, 0.000); force (0.503, -0.409, 0.266); work (0.000)
H13: at (-2.830, 1.373, -2.064); moved by (0.000, 0.000, 0.000); force (-0.009, -0.003, 0.001); work (0.000)
H14: at (-2.975, 2.781, -3.140); moved by (0.000, 0.000, 0.000); force (0.011, -0.013, 0.017); work (0.000)
H15: at (-1.912, 2.836, -1.718); moved by (0.000, 0.000, 0.000); force (-0.004, -0.003, 0.003); work (0.000)
H16: at (0.663, 0.540, -3.458); moved by (0.000, 0.000, 0.000); force (-0.007, 0.002, 0.009); work (0.000)
H17: at (-0.881, 0.828, -0.825); moved by (0.000, 0.000, 0.000); force (-0.024, 0.014, 0.005); work (0.000)
H18: at (1.732, -0.644, -1.623); moved by (0.000, 0.000, 0.000); force (0.000, 0.012, -0.036); work (0.000)
H19: at (1.897, -1.379, 0.627); moved by (0.000, 0.000, 0.000); force (-0.020, 0.001, 0.032); work (0.000)
H20: at (-0.726, 0.189, 1.138); moved by (0.000, 0.000, 0.000); force (0.002, -0.112, 0.381); work (0.000)
H21: at (-0.616, -0.533, 3.333); moved by (0.000, 0.000, 0.000); force (2.585, -1.192, -1.720); work (0.000)
H22: at (0.394, -1.829, 5.094); moved by (0.000, 0.000, 0.000); force (-0.044, 0.022, 0.010); work (0.000)
H23: at (2.908, -2.793, 3.199); moved by (0.000, 0.000, 0.000); force (0.095, -0.040, -0.032); work (0.000)

Sum of the work: 0.960 eV. Energy above the relaxed shape: 1.094 eV

# O=C[C@H]([SiH3])/C=C/c1cccs1

O1: at (0.110, -3.744, -2.164); moved by (-0.041, 0.015, 0.016); force (-0.515, 0.815, 0.264); work (-0.019)
C2: at (-0.413, -2.757, -1.662); moved by (-0.023, 0.049, 0.012); force (1.355, -1.817, -0.418); work (0.063)
C3: at (0.116, -2.156, -0.398); moved by (0.042, -0.011, 0.011); force (-5.760, 1.902, -1.128); work (0.138)
Si4: at (-0.815, -2.910, 1.033); moved by (-0.006, 0.055, -0.029); force (-0.114, -0.868, 0.692); work (0.034)
C5: at (-0.230, -0.677, -0.390); moved by (-0.014, 0.002, -0.009); force (-1.459, -0.660, -0.127); work (-0.010)
C6: at (0.655, 0.205, 0.027); moved by (-0.007, -0.049, 0.017); force (-1.840, 3.872, -0.533); work (0.093)
C7: at (0.442, 1.711, 0.082); moved by (0.030, 0.030, -0.006); force (-0.113, -1.992, -0.068); work (0.031)
C8: at (1.332, 2.684, 0.439); moved by (0.009, 0.037, 0.003); force (0.351, -0.650, 0.100); work (0.010)
C9: at (0.817, 3.983, 0.433); moved by (0.036, 0.024, 0.016); force (-2.019, -1.060, -0.603); work (0.054)
C10: at (-0.506, 3.981, 0.070); moved by (0.029, 0.010, 0.012); force (0.096, -0.580, -0.181); work (0.003)
S11: at (-1.076, 2.395, -0.280); moved by (0.046, 0.004, -0.022); force (-0.182, 0.441, 0.028); work (0.004)
H12: at (-1.288, -2.330, -2.143); moved by (0.017, 0.045, -0.022); force (-0.438, 0.402, 0.022); work (-0.005)
H13: at (1.083, -2.317, -0.332); moved by (-0.055, 0.035, -0.049); force (4.626, -0.865, 0.428); work (0.153)
H14: at (-2.281, -2.658, 1.014); moved by (-0.030, 0.004, 0.040); force (0.288, 0.143, -0.208); work (0.008)
H15: at (-0.237, -2.407, 2.279); moved by (0.014, -0.020, -0.017); force (0.020, 0.278, 0.152); work (0.004)
H16: at (-0.593, -4.371, 1.048); moved by (0.007, 0.052, 0.020); force (-0.092, 0.002, -0.114); work (0.001)
H17: at (-1.297, -0.374, -0.659); moved by (-0.078, 0.005, 0.017); force (1.578, -0.436, 0.289); work (0.060)
H18: at (1.602, -0.055, 0.293); moved by (-0.060, -0.003, -0.007); force (2.514, -0.974, 0.718); work (0.076)
H19: at (2.325, 2.453, 0.727); moved by (-0.020, 0.040, 0.035); force (0.774, -0.187, 0.173); work (0.008)
H20: at (1.320, 4.842, 0.694); moved by (-0.020, -0.008, 0.035); force (1.125, 1.626, 0.480); work (0.009)
H21: at (-1.199, 4.776, -0.055); moved by (-0.007, -0.042, -0.017); force (-0.190, 0.610, 0.032); work (0.012)

Sum of the work: 0.728 eV. Energy above the relaxed shape: 0.703 eV

# CS[C@](N)(C#N)CC=O

C1: at (-1.429, -0.004, -2.297); moved by (0.000, 0.000, 0.000); force (-0.004, -0.057, 0.053); work (0.000)
S2: at (-0.348, 1.111, -1.388); moved by (0.000, 0.000, 0.000); force (0.108, 0.159, 0.123); work (0.000)
C3: at (0.108, 0.073, 0.039); moved by (0.000, 0.000, 0.000); force (0.277, -1.530, -0.827); work (0.000)
N4: at (0.980, -1.014, -0.365); moved by (0.000, 0.000, 0.000); force (-0.277, -0.774, -0.773); work (0.000)
C5: at (-1.148, -0.394, 0.669); moved by (0.000, 0.000, 0.000); force (0.054, 0.126, 0.201); work (0.000)
N6: at (-2.147, -0.788, 1.101); moved by (0.000, 0.000, 0.000); force (0.048, 0.009, -0.058); work (0.000)
C7: at (0.983, 0.837, 0.929); moved by (0.126, -0.169, -0.059); force (-3.970, 5.917, 2.206); work (0.815)
C8: at (1.359, 0.345, 2.243); moved by (0.000, 0.000, 0.000); force (1.005, -1.344, -0.050); work (0.000)
O9: at (1.230, -0.828, 2.499); moved by (0.000, 0.000, 0.000); force (-0.206, -0.431, 0.809); work (0.000)
H10: at (-0.888, -0.857, -2.700); moved by (0.000, 0.000, 0.000); force (0.007, 0.002, 0.007); work (0.000)
H11: at (-1.817, 0.580, -3.128); moved by (0.000, 0.000, 0.000); force (0.014, 0.015, 0.016); work (0.000)
H12: at (-2.258, -0.331, -1.673); moved by (0.000, 0.000, 0.000); force (0.006, -0.001, -0.012); work (0.000)
H13: at (1.138, -1.621, 0.432); moved by (0.000, 0.000, 0.000); force (-0.015, 0.016, 0.030); work (0.000)
H14: at (0.542, -1.565, -1.092); moved by (0.000, 0.000, 0.000); force (0.069, -0.138, -0.016); work (0.000)
H15: at (0.226, 1.849, 1.276); moved by (0.000, 0.000, 0.000); force (1.862, -2.353, -0.683); work (0.000)
H16: at (1.720, 1.414, 0.454); moved by (0.000, 0.000, 0.000); force (1.302, 0.230, -0.900); work (0.000)
H17: at (1.875, 1.020, 2.945); moved by (0.000, 0.000, 0.000); force (-0.279, 0.155, -0.128); work (0.000)

Sum of the work: 0.815 eV. Energy above the relaxed shape: 0.955 eV

# N[C@H](O)CC1CC1

N1: at (1.674, 1.961, 1.154); moved by (-0.009, 0.049, 0.063); force (0.672, -4.469, -4.268); work (0.247)
C2: at (0.435, 1.285, 0.778); moved by (0.000, 0.000, 0.000); force (0.268, 0.824, 0.610); work (0.000)
O3: at (-0.048, 0.576, 1.921); moved by (0.000, 0.000, 0.000); force (-0.012, -0.034, -0.041); work (0.000)
C4: at (0.595, 0.356, -0.413); moved by (0.000, 0.000, 0.000); force (0.294, 0.131, 0.097); work (0.000)
C5: at (-0.700, -0.290, -0.830); moved by (0.000, 0.000, 0.000); force (-0.031, 0.047, 0.046); work (0.000)
C6: at (-0.678, -1.567, -1.613); moved by (0.000, 0.000, 0.000); force (-0.002, 0.012, -0.021); work (0.000)
C7: at (-1.153, -1.580, -0.187); moved by (0.000, 0.000, 0.000); force (0.001, 0.001, -0.015); work (0.000)
H8: at (2.353, 1.205, 1.369); moved by (0.000, 0.000, 0.000); force (-0.511, 1.049, 0.051); work (0.000)
H9: at (1.565, 2.533, 1.880); moved by (0.000, 0.000, 0.000); force (-0.622, 2.546, 3.578); work (0.000)
H10: at (-0.278, 2.078, 0.527); moved by (0.000, 0.000, 0.000); force (-0.069, -0.056, -0.032); work (0.000)
H11: at (-0.785, 0.029, 1.635); moved by (0.000, 0.000, 0.000); force (-0.038, -0.033, -0.012); work (0.000)
H12: at (1.323, -0.419, -0.153); moved by (0.000, 0.000, 0.000); force (0.004, -0.012, -0.014); work (0.000)
H13: at (1.009, 0.933, -1.240); moved by (0.000, 0.000, 0.000); force (0.010, -0.001, -0.016); work (0.000)
H14: at (-1.490, 0.403, -1.092); moved by (0.000, 0.000, 0.000); force (0.007, -0.004, 0.007); work (0.000)
H15: at (-1.412, -1.700, -2.393); moved by (0.000, 0.000, 0.000); force (0.013, 0.002, 0.016); work (0.000)
H16: at (0.290, -2.001, -1.818); moved by (0.000, 0.000, 0.000); force (0.010, -0.007, -0.002); work (0.000)
H17: at (-0.500, -2.030, 0.547); moved by (0.000, 0.000, 0.000); force (0.005, 0.006, 0.007); work (0.000)
H18: at (-2.209, -1.723, -0.011); moved by (0.000, 0.000, 0.000); force (-0.004, -0.004, 0.006); work (0.000)

Sum of the work: 0.247 eV. Energy above the relaxed shape: 0.229 eV

# C/C(=C/P(C)C)C(C)C

C1: at (-2.393, 0.093, -0.033); moved by (-0.036, -0.051, 0.021); force (1.436, 3.354, -1.577); work (0.128)
C2: at (-0.873, 0.174, -0.145); moved by (-0.019, -0.015, -0.071); force (2.377, -1.413, 3.550); work (0.138)
C3: at (-0.045, -0.525, 0.735); moved by (0.099, 0.067, -0.022); force (-5.845, -1.540, 0.094); work (0.342)
P4: at (1.656, -0.712, 0.874); moved by (-0.010, -0.032, 0.014); force (1.960, 0.891, -0.591); work (0.028)
C5: at (1.793, -0.596, 2.688); moved by (-0.045, 0.028, -0.002); force (0.767, 0.549, -1.094); work (0.008)
C6: at (1.865, -2.510, 0.590); moved by (0.006, -0.015, -0.039); force (-0.558, -0.361, 1.690); work (0.032)
C7: at (-0.146, 1.070, -1.036); moved by (0.069, -0.054, 0.039); force (-3.958, 1.831, -3.220); work (0.249)
C8: at (-0.354, 0.537, -2.484); moved by (-0.037, -0.018, 0.007); force (4.361, -0.556, 1.455); work (0.071)
C9: at (-0.824, 2.482, -1.001); moved by (-0.004, -0.043, 0.016); force (2.907, 1.393, -0.186); work (0.037)
H10: at (-2.671, -0.638, 0.631); moved by (0.044, 0.017, 0.039); force (-0.701, -1.824, 1.322); work (0.005)
H11: at (-2.841, 1.083, 0.294); moved by (-0.073, -0.004, -0.014); force (0.674, -1.046, -0.189); work (0.021)
H12: at (-2.763, -0.040, -1.036); moved by (-0.002, -0.024, 0.019); force (-0.509, -0.447, -0.256); work (-0.003)
H13: at (-0.681, -1.274, 1.413); moved by (0.014, -0.023, -0.014); force (1.325, 1.415, -1.045); work (0.000)
H14: at (1.660, 0.416, 3.042); moved by (0.035, 0.032, -0.003); force (-0.446, 0.142, 0.008); work (0.006)
H15: at (2.818, -0.813, 2.849); moved by (-0.045, 0.059, -0.115); force (1.068, -0.405, 0.555); work (0.068)
H16: at (1.193, -1.317, 3.159); moved by (0.033, 0.008, -0.022); force (-0.961, -0.778, 0.890); work (0.029)
H17: at (2.897, -2.752, 0.875); moved by (0.010, 0.029, 0.022); force (-0.209, -0.067, -0.216); work (0.004)
H18: at (1.172, -3.072, 1.309); moved by (-0.013, -0.012, 0.033); force (0.770, 0.439, -1.266); work (0.029)
H19: at (1.703, -2.731, -0.463); moved by (0.051, 0.022, -0.054); force (-0.134, -0.177, 0.178); work (0.010)
H20: at (0.888, 1.203, -0.898); moved by (0.044, 0.004, -0.074); force (1.130, -0.314, 0.697); work (0.002)
H21: at (-1.283, 0.441, -2.864); moved by (0.073, -0.003, -0.062); force (-3.324, -0.372, -0.574); work (0.103)
H22: at (0.156, 1.207, -3.138); moved by (-0.017, -0.015, 0.062); force (0.514, 0.514, -0.637); work (0.028)
H23: at (0.191, -0.430, -2.539); moved by (0.027, -0.009, 0.014); force (-0.500, 0.398, -0.212); work (0.010)
H24: at (-0.213, 3.230, -1.692); moved by (0.057, 0.033, -0.017); force (-1.215, -1.488, 1.385); work (0.071)
H25: at (-0.732, 2.857, 0.042); moved by (0.050, -0.077, 0.050); force (-0.322, 0.060, -0.666); work (0.027)
H26: at (-1.839, 2.510, -1.336); moved by (0.022, -0.013, 0.008); force (-0.607, -0.199, -0.096); work (0.006)

Sum of the work: 1.447 eV. Energy above the relaxed shape: 1.463 eV